Bonds broken and formed (calculated, isolated molecules, 298.15 K, bond dissociation enthalpies in kJ/mol, ±1.9 kJ/mol):

CC(O)=CC(C)C + hydrogen, [H][H] → CC(C)C=CO + methane, C: ΔH -31.0 kJ/mol
  broken: C-C in CC(O)=CC(C)C 428.6, H-H in hydrogen, [H][H] 435.4
  formed: C-H in CC(C)C=CO 457.0, C-H in methane, C 438.0

CC(O)=CC1CC1 + hydrogen sulfide, S → OC(S)=CC1CC1 + methane, C: ΔH 17.3 kJ/mol
  broken: C-C in CC(O)=CC1CC1 436.7, S-H in hydrogen sulfide, S 380.5
  formed: C-S in OC(S)=CC1CC1 361.9, C-H in methane, C 438.0

CC(O)=CCCO + hydrogen bromide, Br → OCCBr + C=C(C)O: ΔH 27.1 kJ/mol
  broken: C-C in CC(O)=CCCO 440.1, Br-H in hydrogen bromide, Br 364.7
  formed: C-Br in OCCBr 302.7, C-H in C=C(C)O 475.0